# Computed bond strengths (gas phase, 298.15 K, ±0.02 eV)

## C#Cc1ncc(C=C)cn1

bond: radicals formed; bond dissociation enthalpy (eV)
C-H: [C]#Cc1ncc(C=C)cn1 + [H] (hydrogen atom); 5.807
C-C: [C]#C + C=Cc1cn[c]nc1; 5.794
C-C: C#Cc1nc[c]cn1 + [CH]=C (vinyl radical); 5.113
C-H: [CH]=Cc1cnc(C#C)nc1 + [H] (hydrogen atom); 4.819
C-H: C#Cc1n[c]c(C=C)cn1 + [H] (hydrogen atom); 4.575
C-H: C#Cc1ncc([C]=C)cn1 + [H] (hydrogen atom); 4.431

## C#Cc1ncc(CC)cn1

C-H: [C]#Cc1ncc(CC)cn1 + [H] (hydrogen atom); 5.801
C-C: [C]#C + CCc1cn[c]nc1; 5.780
C-H: C#Cc1n[c]c(CC)cn1 + [H] (hydrogen atom); 4.602
C-C: C#Cc1nc[c]cn1 + [CH2]C (ethyl radical); 4.549
C-H: C#Cc1ncc(C[CH2])cn1 + [H] (hydrogen atom); 4.421
C-H: C#Cc1ncc([CH]C)cn1 + [H] (hydrogen atom); 3.777
C-C: C#Cc1ncc([CH2])cn1 + [CH3] (methyl radical); 3.356

## C#Cc1ncc(N)cn1

C-C: [C]#C + Nc1cn[c]nc1; 5.829
C-H: [C]#Cc1ncc(N)cn1 + [H] (hydrogen atom); 5.740
C-N: C#Cc1nc[c]cn1 + [NH2] (amino radical); 4.594
C-H: C#Cc1n[c]c(N)cn1 + [H] (hydrogen atom); 4.587
N-H: C#Cc1ncc([NH])cn1 + [H] (hydrogen atom); 3.965